Calculated bond dissociation enthalpies of Sc1cccc(CCCc2ccccc2)c1 (gas phase, 298.15 K, ±3 kJ/mol)

bond: radicals formed, bond dissociation enthalpy (kJ/mol)
- C-H: Sc1[c]ccc(CCCc2ccccc2)c1 + [H], 473
- C-H: Sc1cc[c]c(CCCc2ccccc2)c1 + [H], 473
- C-H: Sc1cccc(CCCc2cc[c]cc2)c1 + [H], 472
- C-H: Sc1[c]c(CCCc2ccccc2)ccc1 + [H], 471
- C-H: Sc1c[c]cc(CCCc2ccccc2)c1 + [H], 470
- C-H: Sc1cccc(CCCc2c[c]ccc2)c1 + [H], 470
- C-H: Sc1cccc(CCCc2[c]cccc2)c1 + [H], 469
- C-C: Sc1c[c]ccc1 + [CH2]CCc1ccccc1, 436
- C-C: [CH2]CCc1cccc(S)c1 + [c]1ccccc1, 435
- C-H: Sc1cccc(C[CH]Cc2ccccc2)c1 + [H], 415
- C-S: [SH] + [c]1cccc(CCCc2ccccc2)c1, 368
- C-H: Sc1cccc(CC[CH]c2ccccc2)c1 + [H], 366
- C-H: Sc1cccc([CH]CCc2ccccc2)c1 + [H], 364
- S-H: [S]c1cccc(CCCc2ccccc2)c1 + [H], 336
- C-C: [CH2]c1cccc(S)c1 + [CH2]Cc1ccccc1, 331
- C-C: [CH2]Cc1cccc(S)c1 + [CH2]c1ccccc1, 331